Calculated tautomers (gas phase, 298.15 K, ±0.6 kcal/mol)

tautomer A,tautomer B,ΔH (A to B) (kcal/mol),ΔG (A to B) (kcal/mol)
O=C(CCO)Nc1cccc(CO)c1,OCC=C(O)Nc1cccc(CO)c1,23.2,23.3
O=C(CCO)Nc1cccc(CO)c1,OCCC(O)=Nc1cccc(CO)c1,10.7,10.8
NC(=O)COC(=O)C(N)Cc1ccccc1,NC(O)=COC(O)C(N)=Cc1ccccc1,45.5,45.3
NC(=O)COC(=O)C(N)Cc1ccccc1,NC(O)=COC(O)=C(N)Cc1ccccc1,50.2,50.3
NC(=O)COC(=O)C(N)Cc1ccccc1,N=C(Cc1ccccc1)C(O)OCC(N)=O,18.7,18.8
NC(=O)COC(=O)C(N)Cc1ccccc1,NC(=O)COC(O)C(N)=Cc1ccccc1,20.7,20.4
CC(=O)N1CCC(O)CC1,C=C(O)N1CCC(O)CC1,24.2,24.6
N#Cc1cccc(NC(=O)CF)c1,N#Cc1cccc(NC(O)=CF)c1,27.5,27.3
N#Cc1cccc(NC(=O)CF)c1,N#Cc1cccc(N=C(O)CF)c1,14.4,14.1
CC(=O)c1nc(C(=O)O)cc(C(C)(C)C)n1,C=C(O)c1nc(C(=O)O)cc(C(C)(C)C)n1,4.8,5.5
NC(=O)c1nc(F)n[nH]1,N=C(O)c1nnc(F)[nH]1,20.2,20.5
NC(=O)c1nc(F)n[nH]1,NC(=O)C1N=NC(F)=N1,32.7,32.4
NC(=O)c1nc(F)n[nH]1,NC(=O)c1n[nH]c(F)n1,6.6,6.2
NC(=O)c1nc(F)n[nH]1,N=C(O)c1n[nH]c(F)n1,18.2,18.4